Computed conformers of COC(=O)CC(=O)/C=C(\O)c1ccc(N)cc1 (gas phase, atoms numbered as in the SMILES, hydrogens last, ±0.004 eV)

conformer: shape, relative energy (eV)
1: C1-O2-C3-O4 1°; O2-C3-C5-C6 90°; C3-C5-C6-O7 -133°; C5-C6-C8-C9 179°; C8-C9-O10-H24 0°; hydrogen bond O10-H···O7 1.63 Å, 0.000
2: C1-O2-C3-O4 -1°; O2-C3-C5-C6 -98°; C3-C5-C6-O7 135°; C5-C6-C8-C9 -179°; C8-C9-O10-H24 0°; hydrogen bond O10-H···O7 1.62 Å, 0.000
3: C1-O2-C3-O4 -4°; O2-C3-C5-C6 -81°; C3-C5-C6-O7 -2°; C5-C6-C8-C9 180°; C8-C9-O10-H24 0°; hydrogen bond O10-H···O7 1.63 Å, 0.034
4: C1-O2-C3-O4 -4°; O2-C3-C5-C6 -82°; C3-C5-C6-O7 -2°; C5-C6-C8-C9 179°; C8-C9-O10-H24 0°; hydrogen bond O10-H···O7 1.63 Å, 0.034
5: C1-O2-C3-O4 -4°; O2-C3-C5-C6 -81°; C3-C5-C6-O7 -5°; C5-C6-C8-C9 180°; C8-C9-O10-H24 0°; hydrogen bond O10-H···O7 1.62 Å, 0.035